# Geometry (computed, isolated molecules, Å, at the energy minimum)

## Nc1nc(=O)[nH]cc1CO, C5H7N3O2

Rotational constants (GHz): 2.939, 0.957, 0.750

17
C5H7N3O2
C 0.2304 -0.1213 -0.4068
O 2.6482 -0.0975 -0.1106
H -0.4240 0.6635 -2.2867
H 1.6830 -0.4416 -1.9263
H 2.6164 0.8589 -0.1903
H -2.5304 1.2997 -1.4149
C -0.2319 -0.2845 0.9542
H 1.6242 -1.7121 -0.7044
N 0.6063 -0.8796 1.8364
N -1.8636 0.8631 -0.8014
H 1.5938 -0.8412 1.6474
C -0.6455 0.4802 -1.2444
C -2.3124 0.6512 0.5179
C 1.5571 -0.6357 -0.8583
N -1.4169 0.0741 1.3824
O -3.4368 0.9972 0.8113
H 0.3021 -0.8743 2.7944

## C(#Cc1ccco1)Cc1ccco1, C11H8O2

Rotational constants (GHz): 2.408, 0.300, 0.289

21
C11H8O2
C -1.0009 1.0226 -1.5545
C 2.0542 2.8654 -1.2789
C -0.8605 -1.4352 2.9053
H 3.2270 2.5182 -3.0723
H -0.7515 -0.4874 3.4004
C -0.9983 -0.7136 0.4756
O -1.0986 -2.9501 1.2764
C -0.9042 -2.7356 3.4921
H -1.3255 0.5141 -2.4617
C 2.3361 2.3452 -2.4960
H -1.1287 -4.6756 2.4081
O 0.8386 2.4351 -0.8435
C 1.2119 1.5268 -2.8449
H -1.7234 1.8164 -1.3544
H -0.8352 -2.9880 4.5346
C 0.3406 1.6188 -1.8106
H 1.0732 0.9473 -3.7402
C -0.9816 -1.6178 1.5606
C -1.0490 -3.6061 2.4622
H 2.5815 3.5265 -0.6174
C -1.0057 0.0728 -0.4410

## CO[C@@H]1CC[C@@H]2SCCC[C@H]2O1, C9H16O2S

Rotational constants (GHz): 1.444, 0.592, 0.489

28
C9H16O2S
C 0.4428 -0.7152 -1.7598
H 0.4510 0.0724 -2.5140
C 0.0043 -1.1133 0.7018
O -0.6213 2.3017 0.9432
H 1.0140 -3.3231 -0.9458
C -1.6915 0.3662 1.7549
H -1.4310 3.7628 -0.2827
H 0.9140 0.6242 -0.1406
C -0.4133 -0.4288 1.9960
C 1.7691 -1.4669 -1.7614
H -0.5630 -1.1682 2.7829
H -0.7527 -1.8497 0.4120
O -1.1092 0.6086 -0.5833
H -0.3730 -1.3966 -2.0168
H 2.5878 -0.7758 -1.5509
H -0.0566 2.8751 -0.9719
H 0.3842 0.2431 2.3183
C -1.5283 1.3008 0.5729
C -0.4694 3.2945 -0.0539
H 2.7514 -3.1064 -0.7359
C 1.7933 -2.5883 -0.7333
H -1.9629 0.9496 2.6337
H -2.4809 1.7531 0.2804
H 1.9440 -1.8875 -2.7542
S 1.5749 -1.9735 0.9521
H -2.5159 -0.3119 1.5285
H 0.2101 4.0411 0.3451
C 0.1281 -0.0879 -0.4174

## CO[C@@H]1CC[C@H]2SCCC[C@@H]2O1, C9H16O2S

Rotational constants (GHz): 1.679, 0.515, 0.412

28
C9H16O2S
C -1.6040 -0.7243 0.7789
C 0.8582 -0.8324 -0.6634
H -3.6536 0.6508 1.5731
C -1.0325 -2.0693 0.3947
C -2.9660 0.3267 2.3594
C 1.1442 1.5784 0.0622
C 2.8193 0.7802 -1.6544
H -0.5169 0.7619 -1.0401
H 3.5010 0.4211 -0.8808
H -1.8482 -2.7742 0.2377
H 3.4151 1.0616 -2.5212
S 1.7797 -0.5934 -2.1997
C -0.1740 -1.9344 -0.8585
C 1.9991 1.9548 -1.1428
H -0.4359 -2.4205 1.2377
H -2.2633 1.1296 2.5753
C 0.1683 0.4583 -0.2348
H 0.5800 2.4427 0.4136
H -0.8039 -1.6760 -1.7148
H 1.5602 -1.1193 0.1254
H 1.3636 2.3225 -1.9506
O -2.2877 -0.8557 1.9721
H 0.3172 -2.8780 -1.0947
H -2.2779 -0.3444 -0.0094
O -0.5698 0.2298 0.9584
H 1.7843 1.2555 0.8878
H 2.6746 2.7664 -0.8642
H -3.5308 0.0816 3.2531